## Enthalpies of homolysis of NNCC1(S(N)(=O)=O)C(F)C1(Cl)C(F)(F)F, computed (isolated molecules, 298.15 K, from a machine-learned potential, ±0.03 eV)

bond	radicals formed	enthalpy of homolysis (eV)
C-F	NNCC1(S(N)(=O)=O)C(F)C1(Cl)[C](F)F + fluorine atom, [F]	5.284
C-F	NNCC1(S(N)(=O)=O)[CH]C1(Cl)C(F)(F)F + fluorine atom, [F]	4.979
C-H	NNCC1(S(N)(=O)=O)[C](F)C1(Cl)C(F)(F)F + hydrogen atom, [H]	4.774
N-H	[NH]S(=O)(=O)C1(CNN)C(F)C1(Cl)C(F)(F)F + hydrogen atom, [H]	4.765
C-C	NNCC1(S(N)(=O)=O)[C](Cl)C1F + F[C](F)F	4.091
C-C	[CH2]NN + NS(=O)(=O)[C]1C(F)C1(Cl)C(F)(F)F	4.058
C-H	NN[CH]C1(S(N)(=O)=O)C(F)C1(Cl)C(F)(F)F + hydrogen atom, [H]	4.006
N-H	[NH]NCC1(S(N)(=O)=O)C(F)C1(Cl)C(F)(F)F + hydrogen atom, [H]	3.600
C-Cl	NNCC1(S(N)(=O)=O)[C](C(F)(F)F)C1F + chlorine atom, [Cl]	3.591
N-S	NNCC1([S](=O)=O)C(F)C1(Cl)C(F)(F)F + amino radical, [NH2]	3.497
N-H	N[N]CC1(S(N)(=O)=O)C(F)C1(Cl)C(F)(F)F + hydrogen atom, [H]	3.491
C-S	NNC[C]1C(F)C1(Cl)C(F)(F)F + N[S](=O)=O	3.289
C-N	[NH]N + [CH2]C1(S(N)(=O)=O)C(F)C1(Cl)C(F)(F)F	3.003
N-N	amino radical, [NH2] + [NH]CC1(S(N)(=O)=O)C(F)C1(Cl)C(F)(F)F	2.858